**Torsional profiles of COC(=O)c1cccc(C)c1 (calculated, gas phase, the rest relaxed at each angle, atoms numbered as in the SMILES, hydrogens last, machine-learned potential, ±0.004 eV)**

O2-C3-C5-C6 angle (degrees): torsional energy (eV)
- 0: 0.000
- 30: 0.043
- 60: 0.171
- 90: 0.265
- 120: 0.179
- 150: 0.049
- 180: 0.003
- 210: 0.049
- 240: 0.179
- 270: 0.265
- 300: 0.171
- 330: 0.043